Conformers of C/N=C(/F)Cc1ccc(C(F)(F)F)cc1 (calculated, gas phase, atoms numbered as in the SMILES, hydrogens last, from a machine-learned potential, ±0.4 kJ/mol)

conformer	shape	ΔE (kJ/mol)
1	N2-C3-C5-C6 78°; C3-C5-C6-C7 -144°; C8-C9-C10-F11 -151°	0.00
2	N2-C3-C5-C6 -100°; C3-C5-C6-C7 26°; C8-C9-C10-F11 25°	0.05
3	N2-C3-C5-C6 -87°; C3-C5-C6-C7 -60°; C8-C9-C10-F11 -91°	0.99
4	N2-C3-C5-C6 -116°; C3-C5-C6-C7 81°; C8-C9-C10-F11 -164°	1.78